Relaxed molecules, calculated positions (Å). Atoms in no particular order

| atom | x (Å) | y (Å) | z (Å) |
| --- | --- | --- | --- |
| C1 | -0.075 | 0.759 | -0.037 |
| O2 | -1.801 | 3.278 | 3.640 |
| H3 | -0.127 | 4.079 | -0.769 |
| C4 | -0.776 | 3.231 | 1.091 |
| H5 | -1.048 | 4.177 | 1.533 |
| O6 | 1.135 | -4.452 | -3.499 |
| C7 | 0.898 | -1.532 | 0.158 |
| C8 | 1.004 | -2.982 | -1.730 |
| N9 | 1.383 | -4.273 | -2.316 |
| C10 | -0.586 | 0.827 | 1.258 |
| O11 | 1.924 | -5.090 | -1.585 |
| H12 | -0.742 | -0.068 | 1.843 |
| C13 | 0.082 | 1.947 | -0.759 |
| H14 | -2.135 | 3.158 | 4.538 |
| C15 | 1.255 | -2.757 | -0.386 |
| C16 | 0.298 | -0.544 | -0.628 |
| C17 | 0.409 | -2.027 | -2.541 |
| O18 | -1.617 | 1.059 | 3.875 |
| C19 | -0.264 | 3.170 | -0.199 |
| C20 | 0.059 | -0.809 | -1.980 |
| C21 | -0.933 | 2.053 | 1.818 |
| H22 | 0.499 | 1.914 | -1.756 |
| H23 | 0.223 | -2.250 | -3.579 |
| H24 | 1.105 | -1.334 | 1.200 |
| H25 | 1.727 | -3.524 | 0.206 |
| C26 | -1.476 | 2.048 | 3.199 |
| H27 | -0.425 | -0.063 | -2.595 |

Bonds of each atom but hydrogen, with their lengths:
C1: C10 1.394, C13 1.399, C16 1.479
O2: H14 0.966, C26 1.346
C4: H5 1.079, C19 1.389, C21 1.393
O6: N9 1.222
C7: C15 1.387, C16 1.398, H24 1.081
C8: N9 1.468, C15 1.386, C17 1.387
N9: O6 1.222, C8 1.468, O11 1.223
C10: C1 1.394, H12 1.081, C21 1.392
O11: N9 1.223
C13: C1 1.399, C19 1.389, H22 1.081
C15: C7 1.387, C8 1.386, H25 1.078
C16: C1 1.479, C7 1.398, C20 1.398
C17: C8 1.387, C20 1.386, H23 1.078
O18: C26 1.206
C19: H3 1.082, C4 1.389, C13 1.389
C20: C16 1.398, C17 1.386, H27 1.081
C21: C4 1.393, C10 1.392, C26 1.484
C26: O2 1.346, O18 1.206, C21 1.484

Double bonds: N9=O11, O18=C26
Aromatic bonds: C1:C10, C1:C13, C4:C19, C4:C21, C7:C15, C7:C16, C8:C15, C8:C17, C10:C21, C13:C19, C16:C20, C17:C20

SMILES: O=C(O)c1cccc(-c2ccc([N+](=O)[O-])cc2)c1

Atoms in the order of the SMILES: O18, C26, O2, C21, C4, C19, C13, C1, C16, C7, C15, C8, N9, O11, O6, C17, C20, C10

---

| atom | x (Å) | y (Å) | z (Å) |
| --- | --- | --- | --- |
| C1 | -0.034 | 0.244 | -0.961 |
| H2 | 0.524 | -2.300 | 1.948 |
| C3 | 1.368 | 1.887 | 0.218 |
| H4 | -0.651 | -1.061 | 2.314 |
| C5 | -0.765 | -1.060 | -0.798 |
| C6 | -0.888 | 1.265 | -1.685 |
| C7 | -0.750 | -1.792 | 0.316 |
| H8 | 1.493 | 0.061 | 2.148 |
| C9 | 1.073 | -0.346 | 1.230 |
| C10 | 0.034 | -1.415 | 1.538 |
| H11 | -1.329 | -2.705 | 0.354 |
| C12 | 0.435 | 0.774 | 0.403 |
| H13 | -1.210 | 0.881 | -2.653 |
| H14 | 0.847 | 0.088 | -1.594 |
| H15 | -1.344 | -1.397 | -1.650 |
| H16 | 1.895 | -0.778 | 0.656 |
| H17 | -0.351 | 2.203 | -1.825 |
| N18 | 2.117 | 2.751 | 0.044 |
| F19 | -2.028 | 1.540 | -0.942 |
| H20 | -0.438 | 1.158 | 0.937 |

Bonds of each atom but hydrogen, with their lengths:
C1: C5 1.504, C6 1.515, C12 1.537, H14 1.096
C3: C12 1.464, N18 1.157
C5: C1 1.504, C7 1.333, H15 1.084
C6: C1 1.515, H13 1.090, H17 1.090, F19 1.388
C7: C5 1.333, C10 1.500, H11 1.082
C9: H8 1.088, C10 1.522, C12 1.531, H16 1.092
C10: H2 1.092, H4 1.094, C7 1.500, C9 1.522
C12: C1 1.537, C3 1.464, C9 1.531, H20 1.093
N18: C3 1.157
F19: C6 1.388

Double bond: C5=C7
Triple bond: C3#N18

SMILES: N#C[C@@H]1CCC=C[C@H]1CF

Atoms in the order of the SMILES: N18, C3, C12, C9, C10, C7, C5, C1, C6, F19

---

| atom | x (Å) | y (Å) | z (Å) |
| --- | --- | --- | --- |
| H1 | 0.806 | -1.881 | 2.511 |
| C2 | 0.315 | 1.972 | 0.717 |
| H3 | -0.286 | 4.311 | -1.854 |
| C4 | 0.274 | -3.479 | -0.293 |
| H5 | 0.358 | 2.773 | 1.458 |
| C6 | -0.260 | 3.962 | -0.829 |
| C7 | -0.089 | -0.381 | 1.396 |
| C8 | -0.526 | 0.839 | 1.246 |
| H9 | 0.491 | -5.487 | -0.886 |
| H10 | 0.898 | -4.304 | -2.128 |
| H11 | -1.558 | 1.067 | 1.488 |
| H12 | 0.187 | 4.635 | -0.109 |
| O13 | -1.455 | 3.314 | -0.383 |
| C14 | 0.368 | -1.605 | 1.559 |
| H15 | 1.331 | 1.624 | 0.530 |
| H16 | -0.790 | -4.605 | -1.718 |
| C17 | 0.216 | -4.523 | -1.310 |
| C18 | 0.311 | -2.606 | 0.542 |
| C19 | -0.271 | 2.530 | -0.549 |
| H20 | -0.319 | 1.844 | -1.389 |

Bonds of each atom but hydrogen, with their lengths:
C2: H5 1.092, C8 1.507, H15 1.090, C19 1.503
C4: C17 1.459, C18 1.209
C6: H3 1.083, H12 1.082, O13 1.431, C19 1.459
C7: C8 1.305, C14 1.317
C8: C2 1.507, C7 1.305, H11 1.084
O13: C6 1.431, C19 1.430
C14: H1 1.084, C7 1.317, C18 1.428
C17: C4 1.459, H9 1.088, H10 1.087, H16 1.089
C18: C4 1.209, C14 1.428
C19: C2 1.503, C6 1.459, O13 1.430, H20 1.086

Double bonds: C7=C8, C7=C14
Triple bond: C4#C18

SMILES: CC#CC=C=CC[C@@H]1CO1

Atoms in the order of the SMILES: C17, C4, C18, C14, C7, C8, C2, C19, C6, O13

---

| atom | x (Å) | y (Å) | z (Å) |
| --- | --- | --- | --- |
| S1 | -2.408 | -1.716 | -1.149 |
| C2 | 0.512 | -0.097 | -3.587 |
| H3 | -0.773 | 1.435 | -0.278 |
| C4 | -1.319 | 0.986 | -2.274 |
| H5 | -2.989 | -1.965 | 2.389 |
| O6 | 1.222 | -0.548 | 0.021 |
| H7 | 1.616 | -1.725 | 2.196 |
| H8 | 1.252 | 2.159 | 0.434 |
| H9 | -1.443 | 0.086 | 1.804 |
| H10 | 0.406 | -0.823 | -4.394 |
| C11 | -1.604 | -0.472 | -0.268 |
| C12 | -2.681 | -1.705 | 1.388 |
| C13 | 1.841 | 1.332 | 3.669 |
| C14 | -1.852 | -0.595 | 1.072 |
| H15 | 1.319 | 0.576 | -3.892 |
| H16 | 2.003 | 1.795 | 4.631 |
| C17 | 1.628 | 2.112 | 2.542 |
| H18 | -2.247 | 1.543 | -2.246 |
| C19 | 1.412 | 1.527 | 1.295 |
| H20 | 1.627 | 3.190 | 2.622 |
| C21 | -3.056 | -2.405 | 0.277 |
| C22 | 0.883 | -0.806 | -2.291 |
| C23 | -0.751 | 0.568 | -0.942 |
| C24 | 1.409 | 0.139 | 1.181 |
| C25 | -0.756 | 0.691 | -3.448 |
| H26 | 1.316 | 1.035 | -1.305 |
| C27 | 1.628 | -0.651 | 2.311 |
| H28 | 0.242 | -1.675 | -2.136 |
| C29 | 0.719 | 0.136 | -1.117 |
| H30 | 2.007 | -0.680 | 4.412 |
| H31 | -3.686 | -3.276 | 0.219 |
| H32 | 1.913 | -1.159 | -2.319 |
| C33 | 1.843 | -0.056 | 3.543 |
| H34 | -1.231 | 1.039 | -4.357 |

Bonds of each atom but hydrogen, with their lengths:
S1: C11 1.723, C21 1.711
C2: H10 1.091, H15 1.094, C22 1.523, C25 1.499
C4: H18 1.083, C23 1.507, C25 1.335
O6: C24 1.361, C29 1.420
C11: S1 1.723, C14 1.368, C23 1.504
C12: H5 1.079, C14 1.421, C21 1.366
C13: H16 1.080, C17 1.387, C33 1.394
C14: H9 1.080, C11 1.368, C12 1.421
C17: C13 1.387, C19 1.394, H20 1.081
C19: H8 1.080, C17 1.394, C24 1.393
C21: S1 1.711, C12 1.366, H31 1.077
C22: C2 1.523, H28 1.091, C29 1.514, H32 1.089
C23: H3 1.092, C4 1.507, C11 1.504, C29 1.542
C24: O6 1.361, C19 1.393, C27 1.396
C25: C2 1.499, C4 1.335, H34 1.083
C27: H7 1.080, C24 1.396, C33 1.385
C29: O6 1.420, C22 1.514, C23 1.542, H26 1.095
C33: C13 1.394, C27 1.385, H30 1.082

Double bond: C4=C25
Aromatic bonds: S1:C11, S1:C21, C11:C14, C12:C14, C12:C21, C13:C17, C13:C33, C17:C19, C19:C24, C24:C27, C27:C33

SMILES: C1=C[C@@H](c2cccs2)[C@@H](Oc2ccccc2)CC1

Atoms in the order of the SMILES: C25, C4, C23, C11, C14, C12, C21, S1, C29, O6, C24, C19, C17, C13, C33, C27, C22, C2

---

| atom | x (Å) | y (Å) | z (Å) |
| --- | --- | --- | --- |
| H1 | -1.277 | -1.343 | 1.213 |
| N2 | 0.917 | -0.190 | 0.299 |
| H3 | -1.364 | -1.237 | -0.518 |
| H4 | 1.376 | 1.257 | -1.085 |
| H5 | -3.625 | -0.815 | 0.484 |
| C6 | -2.863 | -0.038 | 0.504 |
| H7 | 3.304 | -0.321 | -1.719 |
| C8 | -1.479 | -0.649 | 0.396 |
| H9 | -2.964 | 0.524 | 1.430 |
| O10 | -0.560 | 1.563 | 0.562 |
| C11 | 1.713 | 0.395 | -0.502 |
| H12 | 3.335 | -0.898 | -0.036 |
| H13 | 3.795 | 0.774 | -0.442 |
| C14 | 3.121 | -0.049 | -0.679 |
| C15 | -0.380 | 0.378 | 0.413 |
| H16 | -3.049 | 0.652 | -0.316 |

Bonds of each atom but hydrogen, with their lengths:
N2: C11 1.272, C15 1.421
C6: H5 1.088, C8 1.517, H9 1.088, H16 1.088
C8: H1 1.091, H3 1.093, C6 1.517, C15 1.504
O10: C15 1.208
C11: N2 1.272, H4 1.094, C14 1.487
C14: H7 1.090, C11 1.487, H12 1.086, H13 1.090
C15: N2 1.421, C8 1.504, O10 1.208

Double bonds: N2=C11, O10=C15

SMILES: C/C=N/C(=O)CC

Atoms in the order of the SMILES: C14, C11, N2, C15, O10, C8, C6

---

| atom | x (Å) | y (Å) | z (Å) |
| --- | --- | --- | --- |
| C1 | -0.511 | -0.310 | 2.626 |
| C2 | 1.634 | 1.000 | -5.148 |
| H3 | 1.672 | -0.032 | 4.744 |
| H4 | -0.332 | 1.053 | -2.244 |
| H5 | -2.005 | -1.206 | 5.949 |
| C6 | 0.052 | 0.039 | -2.264 |
| C7 | 0.119 | -0.662 | -1.002 |
| H8 | 2.411 | 1.116 | -4.409 |
| H9 | -2.210 | 0.206 | 4.895 |
| C10 | 0.435 | 0.170 | -4.744 |
| H11 | -0.247 | 2.046 | -5.705 |
| H12 | 0.234 | 2.240 | -3.962 |
| H13 | -0.620 | 0.897 | 0.202 |
| H14 | 0.493 | -1.682 | -1.019 |
| H15 | 0.242 | 0.965 | 5.081 |
| H16 | 1.972 | 0.938 | -6.171 |
| C17 | 0.434 | -0.506 | -3.430 |
| C18 | -0.170 | -0.834 | 1.436 |
| C19 | 0.654 | -0.043 | 5.132 |
| H20 | 0.689 | -0.358 | 6.173 |
| C21 | 0.314 | 1.659 | -4.868 |
| P22 | -0.357 | -1.244 | 4.168 |
| C23 | -0.249 | -0.123 | 0.178 |
| H24 | -0.876 | 0.716 | 2.665 |
| H25 | 0.194 | -1.856 | 1.398 |
| H26 | -2.776 | -1.394 | 4.373 |
| H27 | -0.001 | -0.406 | -5.549 |
| C28 | -1.994 | -0.863 | 4.914 |
| H29 | 0.797 | -1.530 | -3.423 |

Bonds of each atom but hydrogen, with their lengths:
C1: C18 1.344, P22 1.809, H24 1.090
C2: H8 1.079, C10 1.513, H16 1.079, C21 1.502
C6: H4 1.084, C7 1.445, C17 1.343
C7: C6 1.445, H14 1.087, C23 1.348
C10: C2 1.513, C17 1.478, C21 1.499, H27 1.082
C17: C6 1.343, C10 1.478, H29 1.086
C18: C1 1.344, C23 1.447, H25 1.086
C19: H3 1.089, H15 1.090, H20 1.088, P22 1.842
C21: C2 1.502, C10 1.499, H11 1.079, H12 1.079
P22: C1 1.809, C19 1.842, C28 1.839
C23: C7 1.348, H13 1.086, C18 1.447
C28: H5 1.090, H9 1.091, P22 1.839, H26 1.089

Double bonds: C1=C18, C6=C17, C7=C23

SMILES: CP(C)/C=C/C=C/C=C/C1CC1

Atoms in the order of the SMILES: C28, P22, C19, C1, C18, C23, C7, C6, C17, C10, C2, C21

---

| atom | x (Å) | y (Å) | z (Å) |
| --- | --- | --- | --- |
| O1 | -0.213 | -3.580 | 1.622 |
| O2 | 0.405 | 2.580 | -2.364 |
| C3 | 0.061 | -4.223 | 0.391 |
| H4 | -0.471 | -1.827 | 2.565 |
| H5 | -0.348 | 0.432 | 1.622 |
| H6 | 0.171 | 5.059 | -1.746 |
| C7 | 0.158 | 2.994 | -1.264 |
| H8 | 1.039 | -3.927 | 0.008 |
| H9 | -0.957 | 4.606 | -0.442 |
| H10 | 0.165 | -1.844 | -0.451 |
| H11 | 0.271 | 0.526 | -1.395 |
| C12 | 0.026 | 4.432 | -0.873 |
| H13 | 0.053 | -5.288 | 0.596 |
| C14 | 0.052 | 0.830 | -0.384 |
| O15 | -0.042 | 2.196 | -0.183 |
| C16 | -0.251 | -2.232 | 1.586 |
| C17 | -0.131 | 0.008 | 0.650 |
| H18 | 0.766 | 4.673 | -0.113 |
| H19 | -0.704 | -3.983 | -0.350 |
| C20 | -0.054 | -1.434 | 0.524 |

Bonds of each atom but hydrogen, with their lengths:
O1: C3 1.416, C16 1.349
O2: C7 1.201
C3: O1 1.416, H8 1.091, H13 1.085, H19 1.092
C7: O2 1.201, C12 1.496, O15 1.358
C12: H6 1.085, C7 1.496, H9 1.087, H18 1.088
C14: H11 1.078, O15 1.384, C17 1.334
O15: C7 1.358, C14 1.384
C16: O1 1.349, H4 1.082, C20 1.343
C17: H5 1.082, C14 1.334, C20 1.450
C20: H10 1.080, C16 1.343, C17 1.450

Double bonds: O2=C7, C14=C17, C16=C20

SMILES: CO/C=C/C=C/OC(C)=O

Atoms in the order of the SMILES: C3, O1, C16, C20, C17, C14, O15, C7, C12, O2

---

| atom | x (Å) | y (Å) | z (Å) |
| --- | --- | --- | --- |
| C1 | -0.747 | -1.143 | -0.835 |
| C2 | 3.078 | 0.138 | 0.440 |
| C3 | -2.533 | 0.031 | 1.177 |
| H4 | 1.372 | 2.128 | -0.769 |
| C5 | 0.941 | 1.928 | 0.214 |
| H6 | -3.294 | -0.744 | 1.306 |
| H7 | 0.398 | -3.112 | -0.609 |
| H8 | -2.818 | 0.911 | 1.745 |
| P9 | 1.266 | 0.201 | 0.753 |
| C10 | -2.134 | -0.655 | -1.026 |
| H11 | 1.363 | 2.628 | 0.935 |
| C12 | 0.684 | -0.663 | -0.748 |
| H13 | -1.575 | -0.342 | 1.549 |
| C14 | 0.135 | -2.075 | -0.683 |
| O15 | -2.447 | 0.428 | -0.178 |
| H16 | 3.319 | 0.451 | -0.577 |
| H17 | -0.136 | 2.084 | 0.164 |
| H18 | 3.593 | 0.793 | 1.142 |
| H19 | -2.243 | -0.282 | -2.044 |
| H20 | 1.172 | -0.346 | -1.674 |
| H21 | -2.839 | -1.478 | -0.878 |
| H22 | 3.441 | -0.877 | 0.595 |

Bonds of each atom but hydrogen, with their lengths:
C1: C10 1.483, C12 1.512, C14 1.292
C2: P9 1.840, H16 1.091, H18 1.090, H22 1.089
C3: H6 1.094, H8 1.085, H13 1.093, O15 1.415
C5: H4 1.092, P9 1.838, H11 1.090, H17 1.089
P9: C2 1.840, C5 1.838, C12 1.827
C10: C1 1.483, O15 1.411, H19 1.090, H21 1.094
C12: C1 1.512, P9 1.827, C14 1.516, H20 1.094
C14: C1 1.292, H7 1.072, C12 1.516
O15: C3 1.415, C10 1.411

Double bond: C1=C14

SMILES: COCC1=C[C@@H]1P(C)C

Atoms in the order of the SMILES: C3, O15, C10, C1, C14, C12, P9, C2, C5